Distorted molecules, calculated positions (Å), displacements from the relaxed shape (Å), forces (eV/Å, ±0.009) and work on the way back, half of force times distance (eV). Atoms in the order of the SMILES, hydrogens last

## CC(=O)CC(=O)C[C@H](O)c1ccc(C#N)cc1

atom x y z dx dy dz Fx Fy Fz work
C1 4.655 1.352 -0.435 0.000 0.000 0.000 -0.010 -0.009 0.001 0.000
C2 3.430 1.243 0.424 0.000 0.000 0.000 0.058 -0.009 -0.008 0.000
O3 3.256 0.355 1.226 0.000 0.000 0.000 -0.011 -0.001 0.008 0.000
C4 2.351 2.301 0.197 0.000 0.000 0.000 -0.018 -0.016 -0.092 0.000
C5 1.324 1.676 -0.728 0.000 0.000 0.000 -0.137 -0.091 0.315 0.000
O6 1.415 1.802 -1.933 0.000 0.000 0.000 0.077 0.144 -0.299 0.000
C7 0.247 0.856 -0.068 0.000 0.000 0.000 0.024 -0.001 -0.016 0.000
C8 -0.543 0.001 -1.055 0.000 0.000 0.000 0.196 0.232 -0.281 0.000
O9 -1.205 0.809 -2.005 0.000 0.000 0.000 3.506 2.686 -2.705 0.000
C10 -1.564 -0.828 -0.320 0.000 0.000 0.000 -0.043 0.001 -0.012 0.000
C11 -2.921 -0.521 -0.386 0.000 0.000 0.000 0.010 0.000 0.004 0.000
C12 -3.843 -1.270 0.333 0.000 0.000 0.000 0.009 -0.003 -0.006 0.000
C13 -3.410 -2.334 1.123 0.000 0.000 0.000 0.002 -0.020 0.022 0.000
C14 -4.362 -3.107 1.869 0.000 0.000 0.000 0.035 0.021 -0.029 0.000
N15 -5.129 -3.730 2.473 0.000 0.000 0.000 -0.020 -0.015 0.018 0.000
C16 -2.051 -2.653 1.189 0.000 0.000 0.000 -0.007 0.048 -0.042 0.000
C17 -1.140 -1.900 0.466 0.000 0.000 0.000 -0.015 -0.029 0.038 0.000
H18 4.357 1.428 -1.482 0.000 0.000 0.000 0.002 -0.004 -0.001 0.000
H19 5.190 2.269 -0.188 0.000 0.000 0.000 0.001 0.007 0.003 0.000
H20 5.301 0.493 -0.282 0.000 0.000 0.000 -0.008 0.004 -0.003 0.000
H21 1.902 2.541 1.157 0.000 0.000 0.000 -0.019 -0.005 0.000 0.000
H22 2.761 3.187 -0.282 0.000 0.000 0.000 0.009 0.003 0.005 0.000
H23 0.717 0.247 0.708 0.000 0.000 0.000 0.027 0.024 0.010 0.000
H24 -0.432 1.544 0.446 0.000 0.000 0.000 0.009 0.011 -0.015 0.000
H25 0.155 -0.677 -1.561 0.000 0.000 0.000 0.017 -0.034 0.047 0.000
H26 -0.299 1.428 -2.611 0.210 0.143 -0.140 -3.685 -2.931 3.035 0.809
H27 -3.246 0.298 -1.008 0.000 0.000 0.000 0.002 0.013 -0.008 0.000
H28 -4.896 -1.037 0.283 0.000 0.000 0.000 -0.013 0.001 0.001 0.000
H29 -1.723 -3.483 1.796 0.000 0.000 0.000 0.006 -0.024 0.016 0.000
H30 -0.087 -2.151 0.512 0.000 0.000 0.000 -0.001 -0.001 -0.003 0.000

Sum of the work: 0.809 eV. Energy above the relaxed shape: 1.126 eV

## Cc1ccc(N2C[C@H]2N(C)C)cc1

atom x y z dx dy dz Fx Fy Fz work
C1 -2.177 1.743 -3.815 0.002 0.047 0.029 4.198 -4.231 -2.738 0.135
C2 -1.598 1.225 -2.543 0.011 -0.043 -0.022 -1.252 2.945 0.255 0.073
C3 -1.645 2.070 -1.432 -0.013 -0.046 -0.016 0.939 1.430 3.027 0.063
C4 -1.050 1.748 -0.135 0.026 0.012 0.065 -1.009 -3.141 -6.240 0.235
C5 -0.493 0.434 -0.095 -0.011 -0.050 -0.035 0.087 3.352 2.750 0.132
N6 -0.002 0.035 1.152 -0.025 -0.013 -0.031 1.518 -0.639 1.718 0.041
C7 0.953 0.926 1.958 0.054 -0.027 0.027 -0.631 1.250 -3.022 0.075
C8 1.435 -0.333 1.301 -0.023 -0.077 0.011 0.788 2.696 -1.812 0.123
N9 1.901 -1.459 2.006 0.002 -0.042 0.026 -0.142 0.360 -1.486 0.027
C10 1.654 -2.562 1.090 -0.075 0.029 -0.047 2.018 -3.127 4.486 0.226
C11 1.369 -1.630 3.322 0.093 -0.008 0.044 -3.149 -0.170 -0.890 0.165
C12 -0.458 -0.356 -1.169 0.001 0.022 -0.012 0.430 -2.819 -1.374 0.023
C13 -1.036 0.039 -2.382 -0.021 0.025 -0.015 1.571 -3.824 -0.093 0.064
H14 -1.347 2.170 -4.490 0.055 0.069 0.003 -1.402 -0.407 0.982 0.051
H15 -2.659 0.904 -4.387 -0.022 0.049 -0.022 0.616 0.620 0.353 -0.005
H16 -2.900 2.370 -3.637 0.036 -0.096 0.077 -3.627 3.862 0.853 0.218
H17 -2.072 3.090 -1.512 0.022 -0.001 -0.008 0.140 -0.807 -0.162 -0.003
H18 -1.103 2.336 0.679 0.010 -0.069 0.029 -0.159 1.943 2.426 0.033
H19 1.166 1.974 1.475 0.025 0.071 0.006 -0.118 -2.244 0.829 0.079
H20 0.707 0.996 2.983 -0.014 0.008 -0.012 -0.157 -0.179 0.834 0.005
H21 2.025 -0.112 0.295 0.006 -0.025 -0.081 -1.083 -0.704 2.170 0.082
H22 2.207 -3.504 1.542 0.008 -0.054 -0.071 -1.333 1.466 -0.528 0.026
H23 0.649 -2.833 0.928 -0.022 -0.010 -0.032 -1.378 -0.019 -0.327 -0.020
H24 2.228 -2.440 0.268 0.013 -0.018 0.092 1.203 0.827 -3.021 0.139
H25 0.217 -1.688 3.281 0.032 0.014 0.070 1.236 -0.106 0.051 -0.021
H26 1.697 -2.573 3.675 0.029 -0.030 -0.028 0.549 -0.600 0.779 -0.006
H27 1.540 -0.791 3.954 0.007 0.017 0.004 0.787 0.335 0.508 -0.007
H28 -0.013 -1.388 -1.027 0.001 -0.030 0.024 -0.593 1.340 -0.451 0.026
H29 -1.009 -0.721 -3.176 -0.018 -0.053 0.031 -0.053 0.590 0.128 0.013

Sum of the work: 1.992 eV. Energy above the relaxed shape: 2.004 eV